Isomers (calculated, gas phase, 298.15 K):

C15H23N3O2S (±0.013 eV):

isomer,ΔH relative to the lowest isomer listed (eV)
O=C(N[C@H]1CCC[C@@H](Sc2cc[nH]n2)C1)C1CCOCC1,0.062
O=C(N[C@H]1CCC[C@H](Sc2cc[nH]n2)C1)C1CCOCC1,0.000

C4H9O6P (±0.02 eV):

isomer,ΔH relative to the lowest isomer listed (eV)
O=P(O)(O)O[C@H](CO)[C@H]1CO1,0.551
COCC(=O)COP(=O)(O)O,0.000

C12H12N6O3 (±0.013 eV):

isomer,ΔH relative to the lowest isomer listed (eV)
NC[C@]1(/N=N/c2nnon2)Cc2ccccc2[C@@H]1C(=O)O,0.000
NC[C@]1(/N=N/c2nnon2)Cc2ccccc2[C@H]1C(=O)O,0.011

C8H12O4S (±0.01 eV):

isomer,ΔH relative to the lowest isomer listed (eV)
CC(=O)C/C(O)=C\C(=O)C[S@](C)=O,0.242
CC(=O)C/C(O)=C/C(=O)C[S@](C)=O,0.000

C5H6O3S (±0.008 eV):

isomer,ΔH relative to the lowest isomer listed (eV)
C[S@](=O)[C@H]1C=C1C(=O)O,0.028
C[S@](=O)[C@@H]1C=C1C(=O)O,0.000

C10H15F3O2 (±0.011 eV):

isomer,ΔH relative to the lowest isomer listed (eV)
C=C[C@H](CCO)C[C@H](C=C)OC(F)(F)F,0.054
C=C[C@H](CCO)C[C@@H](C=C)OC(F)(F)F,0.000

C10H12ClN (±0.01 eV):

isomer,ΔH relative to the lowest isomer listed (eV)
CN(C)/C=C\c1ccc(Cl)cc1,0.181
CN(C)/C=C/c1ccc(Cl)cc1,0.000

C6H9N3O (±0.02 eV):

isomer,ΔH relative to the lowest isomer listed (eV)
CNc1cnnc(C)c1O,0.311
CCCC(=O)c1cn[nH]n1,0.102
N[C@H](/C=N/O)c1ccc[nH]1,1.150
CNc1ccc(NO)cn1,1.045
N#CN1CC[C@H](/C=N/O)C1,1.663
OCCNc1ccnnc1,0.691
C[C@H](CO)c1nccnn1,0.569
NN[C@H]1CNc2occc21,1.666
CO[C@H](N)c1cncnc1,0.000
NNCc1ccnc(O)c1,0.155